# Molecules in contact, computed (gas phase, best geometry found, against the relaxed molecules far apart, from a machine-learned potential, ±0.1 kcal/mol)

pair: interaction energy (kcal/mol)
- NN1CCCO1 with O (water): -7.3
- COC/C=C/F with Fc1ccccc1 (fluorobenzene): -3.6
- C#CCC(F)F with Fc1ccccc1 (fluorobenzene): -4.4
- CN(C)C (trimethylamine) with C#C (acetylene): -4.5
- CNC(=O)CO with C#N (hydrogen cyanide): -6.9
- CO[C@@H]1CN1 with Cc1ccccc1 (toluene): -4.9
- C=CC/C=N/N with CC#N (acetonitrile): -5.8
- CC/C=C/C#N with C (methane): -1.4
- C=CCC=S with c1ccsc1 (thiophene): -3.7
- CO[C@@H](C)C=O with C#N (hydrogen cyanide): -5.2
- N#C[C@@H](Br)CS with CF (fluoromethane): -4.5
- O=c1cc[nH]c(=O)[nH]1 (uracil) with C=CC=O (acrolein): -10.9